## Calculated heats of reaction (gas phase, 298.15 K, ±1.7 to 4 kJ/mol)

reaction	type	ΔH (kJ/mol)
CC + CNCO = CCNCO + C	reverse of the exchange of groups with methane	-19
CC(Cl)NCO + Cl = CCNCO + ClCl	reverse of the chlorination of a saturated carbon	150
CCNC=O + [H][H] = CCNCO	reverse of the loss of hydrogen from the alcohol	-3
OCNCCCl + Cl = CCNCO + ClCl	reverse of the chlorination of a saturated carbon	122
ONC(CF)c1ccc(Cl)cc1 = ON=C(CF)c1ccc(Cl)cc1 + [H][H]	reverse of the hydrogenation of the C=N bond	67
ON=C(CF)c1ccc(Cl)c(Cl)c1 + Cl = ON=C(CF)c1ccc(Cl)cc1 + ClCl	reverse of the chlorination of the aromatic ring	113
Cc1ccc(Cl)cc1 + ON=CCF = ON=C(CF)c1ccc(Cl)cc1 + C	reverse of the exchange of groups with methane	-23
ON=C(c1ccc(Cl)cc1)C(F)Cl + Cl = ON=C(CF)c1ccc(Cl)cc1 + ClCl	reverse of the chlorination of a saturated carbon	122
CCF + ON=Cc1ccc(Cl)cc1 = ON=C(CF)c1ccc(Cl)cc1 + C	reverse of the exchange of groups with methane	-3
O=[N+]([O-])c1cc(C(CF)=NO)ccc1Cl + O = ON=C(CF)c1ccc(Cl)cc1 + O[N+](=O)[O-]	reverse of the nitration of the aromatic ring with nitric acid	96
O=[N+]([O-])c1cc(Cl)ccc1C(CF)=NO + O = ON=C(CF)c1ccc(Cl)cc1 + O[N+](=O)[O-]	reverse of the nitration of the aromatic ring with nitric acid	113
ON=C(CF)c1ccc(Cl)cc1Cl + Cl = ON=C(CF)c1ccc(Cl)cc1 + ClCl	reverse of the chlorination of the aromatic ring	115
COc1cc(C)c(S)c(OC(C)CC=O)c1 + [H][H] = COc1cc(C)c(S)c(OC(C)CCO)c1	reverse of the loss of hydrogen from the alcohol	-78
C=CC(C)Oc1cc(OC)cc(C)c1S + O = COc1cc(C)c(S)c(OC(C)CCO)c1	reverse of the loss of water	-47
COc1cc(OC(C)CCO)c(S)c(C)c1Cl + Cl = COc1cc(C)c(S)c(OC(C)CCO)c1 + ClCl	reverse of the chlorination of the aromatic ring	107
COc1cc(C)c(S)c(OC(C)(Cl)CCO)c1 + Cl = COc1cc(C)c(S)c(OC(C)CCO)c1 + ClCl	reverse of the chlorination of a saturated carbon	127
COc1cc(C)c(S)c(OC(C)CCO)c1Cl + Cl = COc1cc(C)c(S)c(OC(C)CCO)c1 + ClCl	reverse of the chlorination of the aromatic ring	103
COc1cc(OC(C)CCO)c(S)c(C)c1[N+](=O)[O-] + O = COc1cc(C)c(S)c(OC(C)CCO)c1 + O[N+](=O)[O-]	reverse of the nitration of the aromatic ring with nitric acid	101
COc1cc(C)c(S)c(OC(C)C(Cl)CO)c1 + Cl = COc1cc(C)c(S)c(OC(C)CCO)c1 + ClCl	reverse of the chlorination of a saturated carbon	120
CCC(C)Oc1cc(OC)cc(C)c1S + CO = COc1cc(C)c(S)c(OC(C)CCO)c1 + C	reverse of the exchange of groups with methane	-30
N#CPCCl + Cl = CPC#N + ClCl	reverse of the chlorination of a saturated carbon	99
CPC(N)=O = CPC#N + O	reverse of the addition of water to the C≡N bond	57